# Enthalpies of isomers, calculated (gas phase, 298.15 K)

## C19H18N4O (±0.3 kcal/mol)

isomer                                                  ΔH relative to the lowest isomer listed (kcal/mol)
C#C[C@@H]1c2nnc(C=C)cc2C[C@@H](C#Cc2ncno2)[C@H]1C(C)C   0.8
C#C[C@@H]1c2nnc(C=C)cc2C[C@H](C#Cc2ncno2)[C@H]1C(C)C    0.7
C#C[C@@H]1c2nnc(C=C)cc2C[C@H](C#Cc2ncno2)[C@@H]1C(C)C   0.2
C#C[C@@H]1c2nnc(C=C)cc2C[C@@H](C#Cc2ncno2)[C@@H]1C(C)C  0.0

## C14H19N3O (±0.3 kcal/mol)

isomer                                ΔH relative to the lowest isomer listed (kcal/mol)
O=C(N[C@@]12CCCN[C@@H]1CCC2)c1ccccn1  0.9
O=C(N[C@@]12CCCN[C@H]1CCC2)c1ccccn1   0.0

## C11H11FN2 (±0.6 kcal/mol)

isomer                      ΔH relative to the lowest isomer listed (kcal/mol)
C/N=C(/CF)Cc1ccc(C#N)cc1    21.5
C/N=C(/CC#N)Cc1ccc(F)cc1    19.5
Cc1ccc(-c2cc(CF)[nH]n2)cc1  9.5
CN(C)c1ccc2ccc(F)cc2n1      0.0

## C7H13NOS (±0.2 kcal/mol)

isomer                    ΔH relative to the lowest isomer listed (kcal/mol)
C1C[C@@H]2CSCN[C@H]2CO1   2.0
C1C[C@@H]2CSCN[C@@H]2CO1  0.0

## C10H14F2N2OS (±0.7 kcal/mol)

isomer                              ΔH relative to the lowest isomer listed (kcal/mol)
CN[C@@]1(C(F)F)CC[C@H](Oc2cnsc2)C1  9.4
COc1c(N)ccc(C(F)F)c1SCCN            0.0

## C4H2F3NO2 (±0.5 kcal/mol)

isomer              ΔH relative to the lowest isomer listed (kcal/mol)
FC(F)(F)Oc1cnoc1    36.4
Oc1cc(C(F)(F)F)no1  28.9
N#CC(=O)COC(F)(F)F  14.8
Oc1coc(C(F)(F)F)n1  8.3
Oc1nc(C(F)(F)F)co1  0.0

## C10H12OS (±0.2 kcal/mol)

isomer                        ΔH relative to the lowest isomer listed (kcal/mol)
S[C@@H]1CO[C@H](c2ccccc2)C1   0.0
S[C@@H]1CO[C@@H](c2ccccc2)C1  0.0

## C8H8N2O2 (±0.2 kcal/mol)

isomer                ΔH relative to the lowest isomer listed (kcal/mol)
CC(=O)c1ccncc1/C=N\O  2.0
CC(=O)c1ccncc1/C=N/O  0.0